Isomers, computed (gas phase, 298.15 K)

C15H21N3O3S (±0.04 eV):

isomer: ΔH relative to the lowest isomer listed (eV)
CCO[C@@]12CC[C@@H](C(C)=O)[C@@H]1C[C@@H](NC(=O)c1ccn[nH]1)S2: 0.000
O=C(N[C@@H]1CS[C@]2(CCO)CN[C@@H]2C1)c1cccc(NO)c1: 2.059
CC(C)N(C(=O)c1ccccc1)[C@@]1([N+](=O)[O-])CCSCCN1: 2.859
C#C/C(=N/O)c1[nH]c(S(=O)(=O)NCCC2CCCC2)cc1C: 3.566
CC(C)(C)c1c(S(N)(=O)=O)cc(/N=N/C2COC2)c2c1CC2: 3.885

C13H12O (±0.01 eV):

CC#C/C=C\c1cccc([C@@H]2CO2)c1: 0.000
CC#C/C=C/c1cccc([C@@H]2CO2)c1: 0.017

C5H6N2O2 (±0.008 eV):

N#CC(=O)/C=C/[C@@H](N)O: 0.000
N#CC(=O)/C=C\[C@@H](N)O: 0.095

C13H13N3O3S (±0.04 eV):

O=S(=O)(Nc1cccc2c1CNCO2)c1cccnc1: 0.000
O=C(Oc1nc2c(s1)CCCC2)c1[nH]nc2c1OCC2: 0.243
O=Cc1ccc2c(c1S(=O)(=O)c1ncn[nH]1)CCCC2: 0.350
O=C(CSc1ccccc1)O[C@@H]1NCCc2onnc21: 0.785
C#Cc1[nH]cnc1NC(=O)c1cscc1OCOCC: 1.356
O=S(=O)(c1nccnn1)[C@@H]1CCCc2ccccc2O1: 1.572

C8H6N4O (±0.01 eV):

O/N=C/c1cnc2ncncc2c1: 0.000
O/N=C\c1cnc2ncncc2c1: 0.063

C13H9N3O (±0.03 eV):

O=C(c1ccccc1)c1cc2[nH]cnc2cn1: 0.000
[N-]=[N+]=NC(=O)c1ccc(-c2ccccc2)cc1: 1.286

C10H19NO (±0.01 eV):

CN(C)[C@H]1CC[C@H]([C@@H]2CO2)CC1: 0.000
CN(C)[C@H]1CC[C@@H]([C@@H]2CO2)CC1: 0.242

C5H10BNO4 (±0.02 eV):

CC(=O)NCC(=O)CB(O)O: 0.000
CC(=O)NCO/C=C\B(O)O: 0.833